# Geometry of Nc1ccc([C@H]2C(=O)NC(=O)[C@@H]2[C@H]2CO2)cc1, C12H12N2O3, calculated (gas phase, Å, at the energy minimum)

Rotational constants (GHz): 0.823, 0.305, 0.263

29
Nc1ccc([C@H]2C(=O)NC(=O)[C@@H]2[C@H]2CO2)cc1
H 0.9500 4.2391 -2.8832
H -1.6752 -0.4700 0.7885
C 0.9562 0.1019 -1.3087
H -1.6315 1.7508 0.0925
C -0.3446 0.1702 3.0816
C -0.7378 1.5745 -0.4930
N 1.5744 3.4864 -2.6468
N -0.9908 -3.1533 -0.1059
H 2.4099 0.9671 -2.6232
C -0.1985 -3.0533 1.0193
H 0.5050 -1.8373 3.3571
C -0.1733 2.6267 -1.2024
O -1.9874 -1.8093 -1.6793
O -1.3494 -0.8540 3.1063
H -1.2995 -4.0366 -0.4797
H 1.1606 -1.4436 0.9417
H -0.4867 0.9312 2.3240
C 1.5268 1.1433 -2.0229
C -0.0339 -1.1943 2.6714
H 2.1359 3.2145 -3.4361
H -0.0288 0.5185 4.0556
H 1.4045 -0.8827 -1.3744
H -0.6198 3.6114 -1.1553
C 0.1119 -1.5758 1.2217
O 0.1876 -3.9763 1.6900
C 0.9676 2.4234 -1.9783
C -1.3468 -1.9371 -0.6706
C -0.8040 -0.8349 0.2374
C -0.1825 0.2994 -0.5275